Enthalpies of isomers, calculated (isolated molecules, 298.15 K)

C16H18 (±0.7 kcal/mol)

{"isomer": "Cc1ccc(CCCc2ccccc2)cc1", "enthalpy_above_the_lowest_of_these_kcal_per_mol": 0.0}
{"isomer": "CC(Cc1ccccc1)Cc1ccccc1", "enthalpy_above_the_lowest_of_these_kcal_per_mol": 0.6}
{"isomer": "C[C@H](CCc1ccccc1)c1ccccc1", "enthalpy_above_the_lowest_of_these_kcal_per_mol": 0.8}
{"isomer": "Cc1ccc(/C=C/C=C/C=C/C2CC2)cc1", "enthalpy_above_the_lowest_of_these_kcal_per_mol": 51.5}
{"isomer": "C(=C/C1CCC1)/C=C/C=C/c1ccccc1", "enthalpy_above_the_lowest_of_these_kcal_per_mol": 52.6}
{"isomer": "C(=C/C=C/C1CC1)/C=C/Cc1ccccc1", "enthalpy_above_the_lowest_of_these_kcal_per_mol": 56.6}

C13H14O2 (±0.2 kcal/mol)

{"isomer": "C=C/C=C/[C@H](C=O)c1ccc(OC)cc1", "enthalpy_above_the_lowest_of_these_kcal_per_mol": 0.0}
{"isomer": "C=C/C=C\\[C@H](C=O)c1ccc(OC)cc1", "enthalpy_above_the_lowest_of_these_kcal_per_mol": 1.4}

C5H12FN6O2PS (±0.3 kcal/mol)

{"isomer": "CN[C@H]([P@@](CF)n1nnnc1C)S(N)(=O)=O", "enthalpy_above_the_lowest_of_these_kcal_per_mol": 0.0}
{"isomer": "CN[C@H]([P@](CF)n1nnnc1C)S(N)(=O)=O", "enthalpy_above_the_lowest_of_these_kcal_per_mol": 1.0}

C16H24N2O2S (±0.3 kcal/mol)

{"isomer": "CCO[C@]1(C)CCNC[C@H](NC(=O)c2ccccc2S)C1", "enthalpy_above_the_lowest_of_these_kcal_per_mol": 0.0}
{"isomer": "CCO[C@]1(C)CCNC[C@@H](NC(=O)c2ccccc2S)C1", "enthalpy_above_the_lowest_of_these_kcal_per_mol": 0.1}

C7H8N2O2 (±0.2 kcal/mol)

{"isomer": "N#CC[C@H]1C(=O)N[C@@H]1[C@@H]1CO1", "enthalpy_above_the_lowest_of_these_kcal_per_mol": 0.0}
{"isomer": "N#CC[C@H]1C(=O)N[C@@H]1[C@H]1CO1", "enthalpy_above_the_lowest_of_these_kcal_per_mol": 0.3}
{"isomer": "N#CC[C@H]1C(=O)N[C@H]1[C@H]1CO1", "enthalpy_above_the_lowest_of_these_kcal_per_mol": 0.8}
{"isomer": "N#CC[C@H]1C(=O)N[C@H]1[C@@H]1CO1", "enthalpy_above_the_lowest_of_these_kcal_per_mol": 0.8}

C8H10BN3O4 (±0.7 kcal/mol)

{"isomer": "CC(=O)Nc1cc(B(O)O)ncc1C(N)=O", "enthalpy_above_the_lowest_of_these_kcal_per_mol": 0.0}
{"isomer": "O=C(O)c1nnc2c(n1)[C@H](B(O)O)CCC2", "enthalpy_above_the_lowest_of_these_kcal_per_mol": 35.5}
{"isomer": "CC(=O)COB(OC#N)c1c(O)ncn1C", "enthalpy_above_the_lowest_of_these_kcal_per_mol": 66.9}

C4H6O3 (±0.3 kcal/mol)

{"isomer": "O=C1OCC[C@H]1O", "enthalpy_above_the_lowest_of_these_kcal_per_mol": 0.0}
{"isomer": "COC(=O)/C=C\\O", "enthalpy_above_the_lowest_of_these_kcal_per_mol": 2.8}
{"isomer": "O=C[C@H]1COCO1", "enthalpy_above_the_lowest_of_these_kcal_per_mol": 29.5}
{"isomer": "O=CCOCC=O", "enthalpy_above_the_lowest_of_these_kcal_per_mol": 33.8}
{"isomer": "O=C[C@H]1O[C@@H]1CO", "enthalpy_above_the_lowest_of_these_kcal_per_mol": 40.9}

C7H8N2O2 (±0.5 kcal/mol)

{"isomer": "Nc1cccc(C[N+](=O)[O-])c1", "enthalpy_above_the_lowest_of_these_kcal_per_mol": 0.0}
{"isomer": "N[C@H](c1ccccc1)[N+](=O)[O-]", "enthalpy_above_the_lowest_of_these_kcal_per_mol": 1.5}
{"isomer": "Cc1cccc(N[N+](=O)[O-])c1", "enthalpy_above_the_lowest_of_these_kcal_per_mol": 15.2}